**Computed electron affinities of radicals (gas phase, 298.15 K, machine-learned potential, ±0.019 eV)**

radical: anion, electron affinity (eV)
[NH]C(=S)NC1CCC1: [NH-]C(=S)NC1CCC1, 2.805
NC(=S)[N]C1CCC1: NC(=S)[N-]C1CCC1, 2.839
[NH]C(=S)NC1CO1: [NH-]C(=S)NC1CO1, 3.002
NC(=S)[N]C1CO1: NC(=S)[N-]C1CO1, 3.084
[NH]C(=S)NCC(=O)O: [NH-]C(=S)NCC(=O)O, 3.259
NC(=S)[N]CC(=O)O: NC(=S)[N-]CC(=O)O, 3.644
NC(=S)N[CH]C(=O)O: NC(=S)N[CH-]C(=O)O, 2.300
[NH]C(=S)NCCO: [NH-]C(=S)NCCO, 2.918
NC(=S)[N]CCO: NC(=S)[N-]CCO, 3.110
[NH]C(=S)NCCl: [NH-]C(=S)NCCl, 3.158
NC(=S)[N]CCl: NC(=S)[N-]CCl, 3.256
[NH]C(=S)NCF: [NH-]C(=S)NCF, 3.056
NC(=S)[N]CF: NC(=S)[N-]CF, 3.196
[NH]C(=S)NCO: [NH-]C(=S)NCO, 3.040
NC(=S)[N]CO: NC(=S)[N-]CO, 3.161
NC(=S)NC[O]: NC(=S)NC[O-], 3.233
[NH]C(=S)NOc1ccccc1: [NH-]C(=S)NOc1ccccc1, 3.240
NC(=S)[N]Oc1ccccc1: NC(=S)[N-]Oc1ccccc1, 2.796
[NH]C(=S)N[N+](=O)[O-]: [NH-]C(=S)N[N+](=O)[O-], 3.410
[NH]C(=S)N[SiH3]: [NH-]C(=S)N[SiH3], 3.072
NC(=S)[N][SiH3]: NC(=S)[N-][SiH3], 3.000
[NH]C(=S)Nc1ccc(C(F)(F)F)cc1: [NH-]C(=S)Nc1ccc(C(F)(F)F)cc1, 3.404
NC(=S)[N]c1ccc(C(F)(F)F)cc1: NC(=S)[N-]c1ccc(C(F)(F)F)cc1, 3.222
[NH]C(=S)Nc1ccc(N)cc1: [NH-]C(=S)Nc1ccc(N)cc1, 3.005
NC(=S)[N]c1ccc(N)cc1: NC(=S)[N-]c1ccc(N)cc1, 2.537
[NH]c1ccc(NC(N)=S)cc1: [NH-]c1ccc(NC(N)=S)cc1, 2.246